# Calculated electron affinities of radicals (gas phase, 298.15 K, ±2 kJ/mol)

{"radical": "N#C[CH]C(O)CC1CC1", "anion": "N#C[CH-]C(O)CC1CC1", "electron_affinity_kj_per_mol": 187}
{"radical": "N#C[CH]C(O)CCl", "anion": "N#C[CH-]C(O)CCl", "electron_affinity_kj_per_mol": 201}
{"radical": "N#C[CH]C(O)CCO", "anion": "N#C[CH-]C(O)CCO", "electron_affinity_kj_per_mol": 209}
{"radical": "N#C[CH]C(O)CC(N)=O", "anion": "N#C[CH-]C(O)CC(N)=O", "electron_affinity_kj_per_mol": 209}
{"radical": "N#CCC(O)[CH]C(N)=O", "anion": "N#CCC(O)[CH-]C(N)=O", "electron_affinity_kj_per_mol": 226}
{"radical": "N#CCC([O])CC1CC1", "anion": "N#CCC([O-])CC1CC1", "electron_affinity_kj_per_mol": 257}
{"radical": "N#CCC([O])CCl", "anion": "N#CCC([O-])CCl", "electron_affinity_kj_per_mol": 297}
{"radical": "N#CCC([O])CCO", "anion": "N#CCC([O-])CCO", "electron_affinity_kj_per_mol": 306}
{"radical": "N#CCC([O])CC(N)=O", "anion": "N#CCC([O-])CC(N)=O", "electron_affinity_kj_per_mol": 328}
{"radical": "N#CCC(O)CC([NH])=O", "anion": "N#CCC(O)CC([NH-])=O", "electron_affinity_kj_per_mol": 354}